Isomers, computed (gas phase, 298.15 K)

C12H12ClNO (±1 kJ/mol)

isomer: ΔH relative to the lowest isomer listed (kJ/mol)
- C=C(C)CC(=O)/N=C/c1ccc(Cl)cc1: 0.0
- C=C(C)CC(=O)/N=C\c1ccc(Cl)cc1: 12.1

C4H4ClNO3 (±1.7 kJ/mol)

- CC(=O)NC(=O)C(=O)Cl: 0.0
- NC(=O)C(=O)CC(=O)Cl: 9.8
- O=C(O)[C@H]1C(=O)N[C@@H]1Cl: 33.7
- O=C(O)[C@@H]1NC(=O)[C@H]1Cl: 52.2

C8H9ClFN9O2S2 (±1.4 kJ/mol)

- CO[C@H]1CN[C@@H](/N=C/[C@](F)(Cl)N(c2nnsn2)c2nnns2)O1: 0.0
- CO[C@H]1CN[C@@H](/N=C/[C@@](F)(Cl)N(c2nnsn2)c2nnns2)O1: 9.0
- CO[C@H]1CN[C@H](/N=C/[C@@](F)(Cl)N(c2nnsn2)c2nnns2)O1: 11.5
- CO[C@H]1CN[C@H](/N=C\[C@](F)(Cl)N(c2nnsn2)c2nnns2)O1: 21.4

C9H14F2N2O2 (±1 kJ/mol)

- CC(=O)NC(=O)[C@H]1CC[C@@H](CC(F)F)N1: 0.0
- CC(=O)NC(=O)[C@H]1CC[C@H](CC(F)F)N1: 5.0

C13H15ClO2 (±1.1 kJ/mol)

- C=C[C@H](OC/C=C/CO)c1ccc(Cl)cc1: 0.0
- C=C[C@H](OC/C=C\CO)c1ccc(Cl)cc1: 5.2

C4H5ClO2 (±0.7 kJ/mol)

- O=C(Cl)/C=C/CO: 0.0
- O=C(Cl)/C=C\CO: 6.0